Isomers (calculated, gas phase, 298.15 K):

C11H17NO4S (±0.3 kcal/mol):

isomer: ΔH relative to the lowest isomer listed (kcal/mol)
- CO[C@]1(C=O)CCN(C(=O)O[C@H]2CCSC2)C1: 0.2
- CO[C@]1(C=O)CCN(C(=O)O[C@@H]2CCSC2)C1: 0.0

C7H14N2O2 (±0.2 kcal/mol):

- CC(=O)OCN(C)/C=C\CN: 4.1
- CC(=O)OCN(C)/C=C/CN: 0.0

C7H13NO2 (±0.5 kcal/mol):

- C=C(C)[C@](N)(O)CC(C)=O: 16.2
- CC(=O)O[C@H]1CCC[C@@H]1N: 0.0

C14H15F3N2O3 (±0.9 kcal/mol):

- C[C@]1(/C=C/c2ccccc2)C[C@@H](OC(F)(F)F)[C@]1(N)[N+](=O)[O-]: 89.0
- O=[N+]([O-])c1ccccc1/C=N/[C@H]1CCC[C@@H](OC(F)(F)F)C1: 75.4
- CC(=O)N[C@H]1C[C@@H](OC(F)(F)F)[C@@H]1NC(=O)c1ccccc1: 0.0